## Electron affinities of radicals, computed (isolated molecules, 298.15 K, machine-learned potential, ±1.8 kJ/mol)

radical       anion          electron affinity (kJ/mol)
N#C[CH]C(F)F  N#C[CH-]C(F)F  241